# Computed bond dissociation enthalpies (gas phase, 298.15 K, some bonds left out, from a machine-learned potential, ±0.5 kcal/mol)

## Cc1ccc(P(=O)(O)O)cc1

bond,radicals formed,bond dissociation enthalpy (kcal/mol)
O-P,Cc1ccc([P](=O)O)cc1 + [OH],120.0
O-H,Cc1ccc(P([O])(=O)O)cc1 + [H],114.2
C-H,Cc1c[c]c(P(=O)(O)O)cc1 + [H],114.1
C-H,Cc1[c]cc(P(=O)(O)O)cc1 + [H],112.8
C-C,[CH3] + O=P(O)(O)c1cc[c]cc1,103.7
C-P,Cc1cc[c]cc1 + O=[P](O)O,103.5
C-H,[CH2]c1ccc(P(=O)(O)O)cc1 + [H],89.6

## Cc1ccc(C=CN(C)CC2CC2)cc1

bond,radicals formed,bond dissociation enthalpy (kcal/mol)
C-C,Cc1cc[c]cc1 + [CH]=CN(C)CC1CC1,118.2
C-H,Cc1[c]cc(C=CN(C)CC2CC2)cc1 + [H],112.1
C-H,Cc1c[c]c(C=CN(C)CC2CC2)cc1 + [H],111.4
C-H,Cc1ccc(C=CN(C)CC2[CH]C2)cc1 + [H],108.7
C-H,Cc1ccc(C=CN(C)C[C]2CC2)cc1 + [H],106.6
C-H,Cc1ccc(C=[C]N(C)CC2CC2)cc1 + [H],106.1
C-H,Cc1ccc([C]=CN(C)CC2CC2)cc1 + [H],105.7
C-C,[CH3] + CN(C=Cc1cc[c]cc1)CC1CC1,103.2
C-N,[CH]=Cc1ccc(C)cc1 + C[N]CC1CC1,96.0
C-H,[CH2]N(C=Cc1ccc(C)cc1)CC1CC1 + [H],90.8
C-C,[CH2]N(C)C=Cc1ccc(C)cc1 + [CH]1CC1,89.1
C-H,Cc1ccc(C=CN(C)[CH]C2CC2)cc1 + [H],88.6
C-H,[CH2]c1ccc(C=CN(C)CC2CC2)cc1 + [H],87.3
C-N,Cc1ccc(C=C[N]CC2CC2)cc1 + [CH3],63.8
C-N,C[N]C=Cc1ccc(C)cc1 + [CH2]C1CC1,61.6

## CC(C)c1cccc(C(=O)CCO)c1

bond,radicals formed,bond dissociation enthalpy (kcal/mol)
C-H,CC(C)c1c[c]cc(C(=O)CCO)c1 + [H],112.8
C-H,CC(C)c1[c]ccc(C(=O)CCO)c1 + [H],112.2
C-H,CC(C)c1cc[c]c(C(=O)CCO)c1 + [H],112.1
C-H,CC(C)c1[c]c(C(=O)CCO)ccc1 + [H],111.8
O-H,CC(C)c1cccc(C(=O)CC[O])c1 + [H],107.5
C-H,[CH2]C(C)c1cccc(C(=O)CCO)c1 + [H],101.6
C-C,C[CH]C + O=C(CCO)c1c[c]ccc1,101.2
C-C,CC(C)c1c[c]ccc1 + O=[C]CCO,99.4
C-O,[CH2]CC(=O)c1cccc(C(C)C)c1 + [OH],97.2
C-H,CC(C)c1cccc(C(=O)C[CH]O)c1 + [H],95.0
C-H,CC(C)c1cccc(C(=O)[CH]CO)c1 + [H],94.0
C-H,C[C](C)c1cccc(C(=O)CCO)c1 + [H],87.0
C-C,CC(C)c1cccc([C]=O)c1 + [CH2]CO,86.8
C-C,[CH2]C(=O)c1cccc(C(C)C)c1 + [CH2]O,83.7
C-C,[CH3] + C[CH]c1cccc(C(=O)CCO)c1,76.9

## FC(F)c1cccnn1

bond,radicals formed,bond dissociation enthalpy (kcal/mol)
C-H,FC(F)c1[c]ccnn1 + [H],112.9
C-H,FC(F)c1c[c]cnn1 + [H],112.2
C-H,FC(F)c1cc[c]nn1 + [H],109.4
C-F,[F] + F[CH]c1cccnn1,108.3
C-C,F[CH]F + [c]1cccnn1,102.5
C-H,F[C](F)c1cccnn1 + [H],96.6

## C=CC1CN(OC)CCO1

bond,radicals formed,bond dissociation enthalpy (kcal/mol)
C-H,[CH]=CC1CN(OC)CCO1 + [H],111.5
C-H,C=[C]C1CN(OC)CCO1 + [H],109.8
C-C,[CH]=C + CON1C[CH]OCC1,98.9
C-H,C=CC1CN(OC)C[CH]O1 + [H],97.3
C-H,[CH2]ON1CCOC(C=C)C1 + [H],96.6
C-H,C=CC1[CH]N(OC)CCO1 + [H],96.6
C-H,C=CC1CN(OC)[CH]CO1 + [H],96.2
C-H,C=C[C]1CN(OC)CCO1 + [H],83.4
N-O,C=CC1C[N]CCO1 + C[O],55.0
C-O,C=CC1CN([O])CCO1 + [CH3],54.7

## CC(C)COC(=O)NCC(N)=O

bond,radicals formed,bond dissociation enthalpy (kcal/mol)
N-H,CC(C)COC(=O)NCC([NH])=O + [H],113.7
N-H,CC(C)COC(=O)[N]CC(N)=O + [H],108.7
C-H,[CH2]C(C)COC(=O)NCC(N)=O + [H],101.9
C-N,CC(C)COC(=O)NC[C]=O + [NH2],100.9
C-N,CC(C)CO[C]=O + [NH]CC(N)=O,100.5
C-O,CC(C)C[O] + NC(=O)CN[C]=O,100.1
C-H,CC(C)[CH]OC(=O)NCC(N)=O + [H],98.7
C-H,C[C](C)COC(=O)NCC(N)=O + [H],97.2
C-N,CC(C)COC([NH])=O + [CH2]C(N)=O,93.9
C-O,[CH2]C(C)C + NC(=O)CNC([O])=O,91.1
C-C,[CH3] + C[CH]COC(=O)NCC(N)=O,89.2
C-C,C[CH]C + [CH2]OC(=O)NCC(N)=O,88.8
C-H,CC(C)COC(=O)N[CH]C(N)=O + [H],84.8
C-C,[CH2]NC(=O)OCC(C)C + N[C]=O,82.3

## CCOC1CCC(C(C)C)NC1CC(=O)c1nnco1

bond,radicals formed,bond dissociation enthalpy (kcal/mol)
C-H,CCOC1CCC(C(C)C)NC1CC(=O)c1nn[c]o1 + [H],121.6
C-C,CCOC1CCC(C(C)C)NC1C[C]=O + [c]1nnco1,107.6
C-H,[CH2]COC1CCC(C(C)C)NC1CC(=O)c1nnco1 + [H],102.9
C-H,[CH2]C(C)C1CCC(OCC)C(CC(=O)c2nnco2)N1 + [H],101.1
C-H,CCOC1[CH]CC(C(C)C)NC1CC(=O)c1nnco1 + [H],99.4
C-H,CCOC1C[CH]C(C(C)C)NC1CC(=O)c1nnco1 + [H],99.4
C-H,CCOC1CCC([C](C)C)NC1CC(=O)c1nnco1 + [H],97.4
C-H,CCO[C]1CCC(C(C)C)NC1CC(=O)c1nnco1 + [H],96.0
C-H,C[CH]OC1CCC(C(C)C)NC1CC(=O)c1nnco1 + [H],94.8
C-H,CCOC1CCC(C(C)C)NC1[CH]C(=O)c1nnco1 + [H],94.6
N-H,CCOC1CCC(C(C)C)[N]C1CC(=O)c1nnco1 + [H],94.1
C-C,[CH2]C1NC(C(C)C)CCC1OCC + O=[C]c1nnco1,92.6
C-H,CCOC1CC[C](C(C)C)NC1CC(=O)c1nnco1 + [H],91.7
C-C,[CH3] + [CH2]OC1CCC(C(C)C)NC1CC(=O)c1nnco1,90.7
C-O,CC[O] + CC(C)C1CC[CH]C(CC(=O)c2nnco2)N1,88.3
C-C,C[CH]C1CCC(OCC)C(CC(=O)c2nnco2)N1 + [CH3],87.9
C-O,[CH2]C + CC(C)C1CCC([O])C(CC(=O)c2nnco2)N1,84.4
C-C,CCOC1CC[CH]NC1CC(=O)c1nnco1 + C[CH]C,81.9
C-C,CCOC1[CH]NC(C(C)C)CC1 + [CH2]C(=O)c1nnco1,79.7